Calculated bond dissociation enthalpy by substituent (gas phase, 298.15 K, from a machine-learned potential, ±0.5 kcal/mol)

substituent: molecule, product, bond dissociation enthalpy (kcal/mol)
propynyl: CC#CCC(N)(O)C1CC1, [CH2]C#CC + N[C](O)C1CC1, 75.1
silyl: NC(O)(C[SiH3])C1CC1, N[C](O)C1CC1 + [CH2][SiH3], 82.2
H: CC(N)(O)C1CC1, [CH3] + N[C](O)C1CC1, 85.3
4-(trifluoromethyl)phenyl: NC(O)(Cc1ccc(C(F)(F)F)cc1)C1CC1, N[C](O)C1CC1 + [CH2]c1ccc(C(F)(F)F)cc1, 74.1
isopropenyl: C=C(C)CC(N)(O)C1CC1, [CH2]C(=C)C + N[C](O)C1CC1, 72.5
methyl: CCC(N)(O)C1CC1, [CH2]C + N[C](O)C1CC1, 84.1
4-fluorophenyl: NC(O)(Cc1ccc(F)cc1)C1CC1, N[C](O)C1CC1 + [CH2]c1ccc(F)cc1, 74.3

formyl: O=CCCCCC(=O)O, O=CC[CH]CCC(=O)O + [H], 99.4
phenyl: O=C(O)CCCCc1ccccc1, O=C(O)CC[CH]Cc1ccccc1 + [H], 99.0
benzyl: O=C(O)CCCCCc1ccccc1, O=C(O)CC[CH]CCc1ccccc1 + [H], 98.8
cyano: N#CCCCCC(=O)O, N#CC[CH]CCC(=O)O + [H], 100.2
methylthio: CSCCCCC(=O)O, CSC[CH]CCC(=O)O + [H], 97.1
cyclopropyl: O=C(O)CCCCC1CC1, O=C(O)CC[CH]CC1CC1 + [H], 99.4
vinyl: C=CCCCCC(=O)O, C=CC[CH]CCC(=O)O + [H], 99.7
nitro: O=C(O)CCCC[N+](=O)[O-], O=C(O)CC[CH]C[N+](=O)[O-] + [H], 99.6
bromo: O=C(O)CCCCBr, O=C(O)CC[CH]CBr + [H], 96.7
diazomethyl: [N-]=[N+]=CCCCCC(=O)O, [N-]=[N+]=CC[CH]CCC(=O)O + [H], 99.6
trifluoromethyl: O=C(O)CCCCC(F)(F)F, O=C(O)CC[CH]CC(F)(F)F + [H], 100.3
ethyl: CCCCCCC(=O)O, CCC[CH]CCC(=O)O + [H], 98.8

chloro: COCC(Cl)Cl, COC[C](Cl)Cl + [H], 95.1
H: COCCCl, COC[CH]Cl + [H], 98.5
aminomethyl: COCC(Cl)CN, COC[C](Cl)CN + [H], 97.3
4-aminophenyl: COCC(Cl)c1ccc(N)cc1, COC[C](Cl)c1ccc(N)cc1 + [H], 85.7
acetoxy: COCC(Cl)OC(C)=O, COC[C](Cl)OC(C)=O + [H], 99.5
fluoro: COCC(F)Cl, COC[C](F)Cl + [H], 98.7